## Computed conformers of CC(=O)O/C=C\C=N/S (isolated molecules, atoms numbered as in the SMILES, hydrogens last, from a machine-learned potential, ±0.004 eV)

conformer: shape | ΔE (eV)
- 1: C1-C2-O4-C5 -180°; C2-O4-C5-C6 -180°; C5-C6-C7-N8 -180°; C7-N8-S9-H16 -180° | 0.000
- 2: C1-C2-O4-C5 179°; C2-O4-C5-C6 169°; C5-C6-C7-N8 -52°; C7-N8-S9-H16 -169° | 0.147